# Enthalpies of isomers, computed (isolated molecules, 298.15 K, ±1.3 kJ/mol)

## C13H20F5N4PS

isomer: relative enthalpy (kJ/mol)
C[P@@](Cc1nnsn1)CN(C[C@H]1CC[C@H](CC(F)(F)F)C1)C(F)F: 0.0
C[P@@](Cc1nnsn1)CN(C[C@@H]1CC[C@@H](CC(F)(F)F)C1)C(F)F: 2.4
C[P@@](Cc1nnsn1)CN(C[C@H]1CC[C@@H](CC(F)(F)F)C1)C(F)F: 5.3
C[P@@](Cc1nnsn1)CN(C[C@@H]1CC[C@H](CC(F)(F)F)C1)C(F)F: 7.0

## C13H24N2S2

CS[C@@H]1[C@@H]2CN(C(C)C)CS[C@H]2[C@H]2CCN[C@H]21: 0.0
CS[C@@H]1[C@@H]2CN(C(C)C)CS[C@@H]2[C@@H]2CCN[C@@H]21: 9.3
CS[C@@H]1[C@H]2CN(C(C)C)CS[C@@H]2[C@H]2CCN[C@@H]21: 39.9
CS[C@@H]1[C@H]2CN(C(C)C)CS[C@@H]2[C@@H]2CCN[C@H]21: 63.9

## C4H11BOS

CSBCCCO: 0.0
COCCBSC: 33.5
CB(C)C[S@@](C)=O: 65.5
CCBC[S@@](C)=O: 126.6
COCBCSC: 135.7

## C7H8O

C#CC/C(O)=C/C=C: 0.0
C#CC/C(O)=C\C=C: 5.3